Reaction enthalpies from bond strengths (calculated, gas phase, 298.15 K, bond dissociation enthalpies in kcal/mol, from a machine-learned potential, ±0.6 kcal/mol)

COC(=O)Cc1cncc(O)c1 + hydrogen chloride, Cl → COC(=O)Cc1cncc(O)c1Cl + hydrogen, [H][H]; broken C-H in COC(=O)Cc1cncc(O)c1 113.4, Cl-H in hydrogen chloride, Cl 103.0; formed C-Cl in COC(=O)Cc1cncc(O)c1Cl 98.9, H-H in hydrogen, [H][H] 104.1; ΔH 216.4 - 203.0 = 13.4 kcal/mol